Conformers (calculated, gas phase, atoms numbered as in the SMILES, hydrogens last, ±0.4 kJ/mol)

CC(=O)[C@@]12CCCC[C@H]1[C@@H](O)CCC2:

| conformer | shape | relative energy (kJ/mol) |
| --- | --- | --- |
| 1 | C1-C2-C4-C5 44°; C9-C10-O11-H28 35°; C2 on C4 axial; C14 on C4 equatorial; C10 on C9 equatorial; C2 on C4 axial; C5 on C4 equatorial; C8 on C9 equatorial; O11 on C10 axial; hydrogen bond O11-H···O3 1.77 Å | 0.00 |
| 2 | C1-C2-C4-C5 60°; C9-C10-O11-H28 25°; C2 on C4 axial; C14 on C4 equatorial; C10 on C9 equatorial; C2 on C4 axial; C5 on C4 equatorial; C8 on C9 equatorial; O11 on C10 axial; hydrogen bond O11-H···O3 1.80 Å | 2.95 |
| 3 | C1-C2-C4-C5 46°; C9-C10-O11-H28 57°; hydrogen bond O11-H···O3 1.91 Å | 17.79 |
| 4 | C1-C2-C4-C5 37°; C9-C10-O11-H28 37°; hydrogen bond O11-H···O3 1.79 Å | 22.31 |

CC(=O)[C@@]12CCCC[C@H]1[C@H](O)CCC2:

| conformer | shape | relative energy (kJ/mol) |
| --- | --- | --- |
| 1 | C1-C2-C4-C5 46°; C9-C10-O11-H28 175°; C2 on C4 axial; C14 on C4 equatorial; C10 on C9 equatorial; C2 on C4 axial; C5 on C4 equatorial; C8 on C9 equatorial; O11 on C10 equatorial | 0.00 |
| 2 | C1-C2-C4-C5 -145°; C9-C10-O11-H28 -67°; C2 on C4 axial; C14 on C4 equatorial; C10 on C9 equatorial; C2 on C4 axial; C5 on C4 equatorial; C8 on C9 equatorial; O11 on C10 equatorial | 17.66 |
| 3 | C1-C2-C4-C5 46°; C9-C10-O11-H28 169° | 18.01 |
| 4 | C1-C2-C4-C5 44°; C9-C10-O11-H28 69° | 22.13 |
| 5 | C1-C2-C4-C5 66°; C9-C10-O11-H28 -67° | 26.09 |

O=C(O)[C@@H](Br)Cc1ccc(F)cc1:

| conformer | shape | relative energy (kJ/mol) |
| --- | --- | --- |
| 1 | O1-C2-O3-H14 2°; O1-C2-C4-Br5 -92°; C2-C4-C6-C7 69°; C4-C6-C7-C8 -97° | 0.00 |
| 2 | O1-C2-O3-H14 3°; O1-C2-C4-Br5 -100°; C2-C4-C6-C7 176°; C4-C6-C7-C8 101° | 4.65 |
| 3 | O1-C2-O3-H14 -2°; O1-C2-C4-Br5 108°; C2-C4-C6-C7 172°; C4-C6-C7-C8 100° | 6.76 |
| 4 | O1-C2-O3-H14 1°; O1-C2-C4-Br5 171°; C2-C4-C6-C7 -60°; C4-C6-C7-C8 87° | 10.24 |

C[Si](C)(C/N=C/c1cccc2ccccc12)c1ccc(Cl)nc1Cl:

| conformer | shape | relative energy (kJ/mol) |
| --- | --- | --- |
| 1 | C1-Si2-C4-N5 -178°; Si2-C4-N5-C6 100°; N5-C6-C7-C8 -26°; C1-Si2-C17-C18 -127° | 0.00 |
| 2 | C1-Si2-C4-N5 172°; Si2-C4-N5-C6 -100°; N5-C6-C7-C8 -166°; C1-Si2-C17-C18 130° | 2.00 |
| 3 | C1-Si2-C4-N5 156°; Si2-C4-N5-C6 102°; N5-C6-C7-C8 -175°; C1-Si2-C17-C18 120° | 2.51 |
| 4 | C1-Si2-C4-N5 59°; Si2-C4-N5-C6 -101°; N5-C6-C7-C8 -1°; C1-Si2-C17-C18 -115° | 10.72 |

C[Si](C)(C/N=C\c1cccc2ccccc12)c1ccc(Cl)nc1Cl:

| conformer | shape | relative energy (kJ/mol) |
| --- | --- | --- |
| 1 | C1-Si2-C4-N5 152°; Si2-C4-N5-C6 87°; N5-C6-C7-C8 60°; C1-Si2-C17-C18 -118° | 0.00 |
| 2 | C1-Si2-C4-N5 171°; Si2-C4-N5-C6 107°; N5-C6-C7-C8 62°; C1-Si2-C17-C18 60° | 10.23 |
| 3 | C1-Si2-C4-N5 166°; Si2-C4-N5-C6 96°; N5-C6-C7-C8 58°; C1-Si2-C17-C18 54° | 10.29 |
| 4 | C1-Si2-C4-N5 -177°; Si2-C4-N5-C6 110°; N5-C6-C7-C8 63°; C1-Si2-C17-C18 26° | 11.21 |
| 5 | C1-Si2-C4-N5 -62°; Si2-C4-N5-C6 102°; N5-C6-C7-C8 60°; C1-Si2-C17-C18 114° | 14.98 |

COC(=O)COC(=S)CC(F)(F)F:

| conformer | shape | relative energy (kJ/mol) |
| --- | --- | --- |
| 1 | C1-O2-C3-O4 -1°; O2-C3-C5-O6 -171°; C3-C5-O6-C7 75°; C5-O6-C7-S8 2°; O6-C7-C9-C10 -79° | 0.00 |
| 2 | C1-O2-C3-O4 4°; O2-C3-C5-O6 10°; C3-C5-O6-C7 73°; C5-O6-C7-S8 5°; O6-C7-C9-C10 78° | 1.77 |
| 3 | C1-O2-C3-O4 -1°; O2-C3-C5-O6 -175°; C3-C5-O6-C7 75°; C5-O6-C7-S8 5°; O6-C7-C9-C10 79° | 2.49 |
| 4 | C1-O2-C3-O4 0°; O2-C3-C5-O6 -175°; C3-C5-O6-C7 -178°; C5-O6-C7-S8 2°; O6-C7-C9-C10 85° | 7.20 |
| 5 | C1-O2-C3-O4 1°; O2-C3-C5-O6 22°; C3-C5-O6-C7 -174°; C5-O6-C7-S8 2°; O6-C7-C9-C10 82° | 9.52 |